## Conformers, computed (isolated molecules, atoms numbered as in the SMILES, hydrogens last, ±0.1 kcal/mol)

### [SiH3][C@H]1C[C@H]1/C=C\c1ccccc1

conformer,shape,ΔE (kcal/mol)
1,C3-C4-C5-C6 -165°; C5-C6-C7-C8 -38°,0.00
2,C3-C4-C5-C6 142°; C5-C6-C7-C8 -159°,1.19
3,C3-C4-C5-C6 -48°; C5-C6-C7-C8 148°,1.39
4,C3-C4-C5-C6 -44°; C5-C6-C7-C8 -36°,1.40
5,C3-C4-C5-C6 -42°; C5-C6-C7-C8 -36°,1.42

### [SiH3][C@H]1C[C@@H]1/C=C/c1ccccc1

conformer,shape,ΔE (kcal/mol)
1,C3-C4-C5-C6 148°; C5-C6-C7-C8 -170°,0.00
2,C3-C4-C5-C6 20°; C5-C6-C7-C8 13°,1.40

### [SiH3]/C=C/[C@H]1C[C@H]1c1ccc(Cl)cc1

conformer,shape,ΔE (kcal/mol)
1,C2-C3-C4-C5 149°; C5-C6-C7-C8 -41°,0.00
2,C2-C3-C4-C5 5°; C5-C6-C7-C8 -22°,1.33
3,C2-C3-C4-C5 1°; C5-C6-C7-C8 153°,1.33

### [SiH3]/C=C/[C@H]1C[C@@H]1c1ccc(Cl)cc1

conformer,shape,ΔE (kcal/mol)
1,C2-C3-C4-C5 8°; C5-C6-C7-C8 -31°,0.00
2,C2-C3-C4-C5 -29°; C5-C6-C7-C8 37°,0.96
3,C2-C3-C4-C5 -85°; C5-C6-C7-C8 -142°,1.17
4,C2-C3-C4-C5 13°; C5-C6-C7-C8 -114°,1.24
5,C2-C3-C4-C5 -84°; C5-C6-C7-C8 42°,2.68

### [SiH3]/C=C\[C@H]1C[C@@H]1c1ccc(Cl)cc1

conformer,shape,ΔE (kcal/mol)
1,C2-C3-C4-C5 152°; C5-C6-C7-C8 47°,0.00
2,C2-C3-C4-C5 151°; C5-C6-C7-C8 -123°,0.01
3,C2-C3-C4-C5 -120°; C5-C6-C7-C8 -33°,0.62
4,C2-C3-C4-C5 40°; C5-C6-C7-C8 -35°,1.10
5,C2-C3-C4-C5 43°; C5-C6-C7-C8 -121°,2.15

### [SiH3]/C=C/[C@H]1C[C@H]1c1ccco1

conformer,shape,ΔE (kcal/mol)
1,C2-C3-C4-C5 144°; C5-C6-C7-C8 -26°,0.00
2,C2-C3-C4-C5 2°; C5-C6-C7-C8 -25°,1.03
3,C2-C3-C4-C5 4°; C5-C6-C7-C8 -20°,1.05